Calculated acidities (isolated molecules, 298.15 K, ±2 kJ/mol):

Cc1cnnc(N)c1:

ion formed: atom | deprotonation enthalpy (kJ/mol)
Cc1cnnc([NH-])c1: N | 1496

ON=CC(NC1NCCCCCO1)c1ccccc1:

[O-]N=CC(NC1NCCCCCO1)c1ccccc1: O | 1490
ON=CC([N-]C1NCCCCCO1)c1ccccc1: N | 1517
ON=CC(NC1[N-]CCCCCO1)c1ccccc1: N | 1577

C=CCN=C(CNC(C)=O)OC:

C=CCN=C(C[N-]C(C)=O)OC: N | 1475
C=CCN=C(CNC([CH2-])=O)OC: C | 1549